Geometry, computed (gas phase, Å, at the energy minimum)

33
C10H21NO
H -0.52 -0.42 -2.28
C -1.43 -0.89 2.61
H -2.07 -0.88 3.49
H -0.50 -0.39 2.86
H 3.87 0.79 -0.72
H 2.61 1.52 -2.41
C 0.18 -0.79 -1.51
C 1.21 0.30 -1.26
H -3.17 -1.91 0.84
H -0.75 2.03 1.05
H -3.97 -0.93 2.07
C 1.92 0.68 -2.55
C -0.24 1.15 0.64
H 0.11 -1.59 0.47
H -3.87 -0.33 0.42
H -0.18 1.92 -1.38
C -3.34 -0.88 1.19
H 0.47 0.80 1.39
C -1.27 0.07 0.36
H -1.20 -1.94 2.37
C 0.52 1.52 -0.63
H -1.96 0.47 -0.40
H 2.87 1.40 0.61
C 3.21 0.50 0.10
H 1.24 2.31 -0.44
O 2.13 -0.30 -0.33
H 2.48 -0.17 -2.94
H 1.18 0.99 -3.30
N -2.11 -0.19 1.53
H 0.69 -1.66 -1.92
H -1.33 -1.93 -0.49
H 3.77 -0.10 0.80
C -0.59 -1.16 -0.25
SMILES: CO[C@@]1(C)CC[C@@H](N(C)C)CC1

13
C3H4FNO3S
H -1.95 -1.61 -0.93
H 0.63 2.39 -0.30
O 0.96 1.95 2.07
N 1.33 1.12 1.25
C -0.30 0.40 -0.53
C -1.10 -1.77 -0.28
F -1.34 0.92 -1.22
O 2.08 0.19 1.45
H -0.26 -2.20 -0.83
S 1.25 0.25 -1.45
O -0.69 -0.55 0.34
H -1.37 -2.43 0.54
C 0.76 1.33 -0.11
SMILES: CO[C@]1(F)S[C@@H]1[N+](=O)[O-]

24
C8H10BNO4
C 0.73 0.38 -0.35
C 0.03 0.07 0.83
C -1.19 -0.59 0.82
C 0.82 0.29 -2.85
H 1.94 2.10 1.52
C 2.56 1.41 0.94
N 1.92 1.03 -0.29
B -1.92 -0.92 2.16
H 2.77 0.54 1.57
H -1.52 -0.94 -2.54
H 0.69 0.12 -4.69
H -1.80 -0.74 4.12
O -1.32 -0.52 3.33
C -1.76 -0.96 -0.42
H 0.45 0.35 1.79
O -3.11 -1.57 2.10
C 0.14 0.00 -1.58
O 0.14 -0.13 -3.94
H 2.37 1.21 -1.17
H 3.50 1.90 0.71
H -2.71 -1.47 -0.44
O 1.89 0.86 -2.97
H -3.52 -1.76 2.94
C -1.09 -0.66 -1.59
SMILES: CNc1cc(B(O)O)ccc1C(=O)O

20
C6H9F3OS
C -1.65 -0.94 1.00
H -1.21 -0.64 -1.73
C -0.30 -0.75 -1.13
H -2.59 -0.84 0.45
C 0.19 0.65 -0.81
H 0.33 -1.71 0.68
S -0.96 1.61 0.17
H -2.00 0.88 2.14
F 2.10 2.62 -0.43
O 1.47 0.50 -0.14
H -0.91 -2.57 -0.19
C -1.23 0.42 1.51
H 0.34 1.22 -1.73
H -1.85 -1.59 1.86
H -0.31 0.36 2.10
F 2.78 1.13 -1.81
C 2.43 1.33 -0.53
H 0.46 -1.24 -1.74
C -0.59 -1.58 0.11
F 3.50 1.12 0.22
SMILES: FC(F)(F)O[C@H]1CCCCS1

29
C10H10F3N5O
H 0.98 2.46 0.39
C 0.06 0.21 -0.56
H -1.10 0.32 2.48
H -1.66 0.44 -3.07
C -3.54 -2.06 -2.26
C -1.87 -1.06 -1.42
C -0.91 -1.57 0.68
N -3.21 -1.07 -3.12
C -2.12 -0.40 -2.59
H 1.69 -1.82 0.38
C 1.12 0.25 0.50
N -0.61 1.12 2.11
N -0.87 -0.84 -0.45
H 3.44 1.26 1.83
H -4.36 -2.74 -2.44
H 2.84 -0.82 1.23
N -2.75 -2.09 -1.22
C 0.73 0.81 1.84
F 1.45 0.31 2.90
H -3.67 -0.85 -3.98
O 0.01 0.97 -1.50
H -0.69 1.90 2.75
N -0.90 -2.15 1.68
C 2.93 1.99 1.20
H 2.73 -0.72 -0.53
C 2.16 -0.84 0.39
F 2.99 3.19 1.83
C 1.51 1.67 0.90
F 3.64 2.12 0.04
SMILES: C[C@]1(C(=O)N(C#N)c2c[nH]cn2)[C@H](C(F)F)[C@]1(N)F

29
C10H10F3N5O
H -2.63 2.29 -1.10
H -3.61 4.27 0.18
H 0.92 -0.72 -2.46
H -0.48 -1.75 1.52
C 0.35 -1.03 -0.34
C 1.45 -2.77 -1.96
F 2.50 -2.79 -2.82
H 0.65 -2.85 0.76
N -0.61 0.95 0.69
F 0.39 -3.33 -2.60
C -1.47 2.07 0.80
H 2.77 -0.98 1.27
H -0.98 -2.66 0.09
C 1.13 -1.35 -1.61
C -2.36 2.58 -0.11
C 0.26 0.73 1.69
N 2.75 -1.37 0.33
F 2.06 0.65 -0.67
C -0.14 -2.14 0.56
C -0.58 0.14 -0.45
O -1.27 0.39 -1.41
C -2.34 3.73 1.78
H 1.70 -3.38 -1.10
C 1.81 -0.70 -0.46
N -1.46 2.78 1.96
N -2.91 3.66 0.55
H 3.67 -1.35 -0.08
N 1.04 0.45 2.50
H -2.60 4.49 2.49
SMILES: C[C@]1(C(=O)N(C#N)c2c[nH]cn2)[C@H](C(F)F)[C@@]1(N)F